Geometry of CO[C@](O)(CBr)Cc1ccccc1, C10H13BrO2, computed (gas phase, Å, at the energy minimum)

26
C10H13BrO2
C 1.246 2.171 -1.697
O 0.583 1.562 -0.601
C -0.624 0.920 -0.907
O -0.434 -0.122 -1.835
C -1.626 1.821 -1.623
Br -2.001 3.445 -0.642
C -1.165 0.396 0.427
C -0.314 -0.709 0.988
C -0.641 -2.043 0.745
C 0.161 -3.075 1.226
C 1.302 -2.780 1.961
C 1.636 -1.452 2.213
C 0.836 -0.425 1.728
H 0.755 3.104 -1.984
H 2.252 2.395 -1.356
H 1.294 1.498 -2.552
H 0.042 -0.826 -1.378
H -1.244 2.119 -2.593
H -2.567 1.299 -1.748
H -2.178 0.033 0.256
H -1.215 1.236 1.118
H -1.537 -2.275 0.183
H -0.110 -4.103 1.031
H 1.926 -3.578 2.339
H 2.521 -1.217 2.787
H 1.102 0.606 1.912

Rotational constants (GHz): 1.331, 0.280, 0.274